Conformers, computed (isolated molecules, atoms numbered as in the SMILES, hydrogens last, from a machine-learned potential, ±0.4 kJ/mol)

C=C(Oc1ccnc(C)c1)c1ccnc(C(F)(F)F)c1:

conformer	shape	ΔE (kJ/mol)
1	C1-C2-O3-C4 120°; C2-O3-C4-C5 166°; C1-C2-C11-C12 153°; N14-C15-C16-F17 60°	0.0
2	C1-C2-O3-C4 -118°; C2-O3-C4-C5 14°; C1-C2-C11-C12 -154°; N14-C15-C16-F17 -61°	0.2
3	C1-C2-O3-C4 120°; C2-O3-C4-C5 -17°; C1-C2-C11-C12 -27°; N14-C15-C16-F17 -61°	0.9
4	C1-C2-O3-C4 -119°; C2-O3-C4-C5 -168°; C1-C2-C11-C12 -156°; N14-C15-C16-F17 -59°	1.0
5	C1-C2-O3-C4 -120°; C2-O3-C4-C5 18°; C1-C2-C11-C12 26°; N14-C15-C16-F17 -179°	2.4

CNc1ccc(F)c(/C=N/O)c1[N+](=O)[O-]:

conformer	shape	ΔE (kJ/mol)
1	C1-N2-C3-C4 -10°; C6-C8-C9-N10 145°; C9-N10-O11-H23 -179°; C8-C12-N13-O14 -54°; hydrogen bond N2-H···O15 2.06 Å	0.0
2	C1-N2-C3-C4 7°; C6-C8-C9-N10 40°; C9-N10-O11-H23 -179°; C8-C12-N13-O14 34°; hydrogen bond N2-H···O15 1.94 Å	4.1

CNc1ccc(F)c(/C=N\O)c1[N+](=O)[O-]:

conformer	shape	ΔE (kJ/mol)
1	C1-N2-C3-C4 8°; C6-C8-C9-N10 -126°; C9-N10-O11-H23 -178°; C8-C12-N13-O14 37°; hydrogen bond N2-H···O15 1.95 Å	0.0
2	C1-N2-C3-C4 2°; C6-C8-C9-N10 61°; C9-N10-O11-H23 -180°; C8-C12-N13-O14 18°; hydrogen bond N2-H···O15 1.86 Å	5.8

CC#CC[C@](N)(O)c1ccc(Cl)cc1:

conformer	shape	ΔE (kJ/mol)
1	C3-C4-C5-N6 64°; C4-C5-N6-H20 -174°; C4-C5-O7-H22 50°; C4-C5-C8-C9 -79°	0.0
2	C3-C4-C5-N6 173°; C4-C5-N6-H20 -67°; C4-C5-O7-H22 -42°; C4-C5-C8-C9 -67°	4.6
3	C3-C4-C5-N6 -61°; C4-C5-N6-H20 44°; C4-C5-O7-H22 81°; C4-C5-C8-C9 92°	9.3
4	C3-C4-C5-N6 55°; C4-C5-N6-H20 -180°; C4-C5-O7-H22 -179°; C4-C5-C8-C9 88°	9.3
5	C3-C4-C5-N6 -61°; C4-C5-N6-H20 -60°; C4-C5-O7-H22 178°; C4-C5-C8-C9 -111°	11.8

C=CCNC(=O)NOC:

conformer	shape	ΔE (kJ/mol)
1	C1-C2-C3-N4 -120°; C2-C3-N4-C5 -91°; C3-N4-C5-O6 -8°; N4-C5-N7-O8 -23°; C5-N7-O8-C9 122°	0.0
2	C1-C2-C3-N4 5°; C2-C3-N4-C5 -96°; C3-N4-C5-O6 -10°; N4-C5-N7-O8 -25°; C5-N7-O8-C9 126°	0.1
3	C1-C2-C3-N4 -121°; C2-C3-N4-C5 -142°; C3-N4-C5-O6 6°; N4-C5-N7-O8 23°; C5-N7-O8-C9 -122°	0.6
4	C1-C2-C3-N4 7°; C2-C3-N4-C5 -114°; C3-N4-C5-O6 -1°; N4-C5-N7-O8 21°; C5-N7-O8-C9 -123°	1.3

C[C@H]1C(=O)NC(=O)[C@H]1B(O)O:

conformer	shape	ΔE (kJ/mol)
1	C6-C8-B9-O10 164°; C8-B9-O10-H18 176°; C8-B9-O11-H19 3°; hydrogen bond O11-H···O7 1.93 Å	0.0
2	C6-C8-B9-O10 169°; C8-B9-O10-H18 -1°; C8-B9-O11-H19 -1°; hydrogen bond O11-H···O7 1.95 Å	17.3
3	C6-C8-B9-O10 -27°; C8-B9-O10-H18 4°; C8-B9-O11-H19 -6°; hydrogen bond O10-H···O7 1.94 Å	18.9
4	C6-C8-B9-O10 40°; C8-B9-O10-H18 180°; C8-B9-O11-H19 -179°	28.5